Computed positions (Å) and forces (eV/Å, ±0.009), one bond to hydrogen stretched or pressed. Atoms in the order of the SMILES, hydrogens last

molecule	bond	relaxed length (Å)	length (Å)	force on H, away from its neighbour (eV/Å)	energy above the relaxed shape (eV)
CC(C)[C@@H](Br)CC#N	C4–H16	1.088	0.957	6.399	0.366
CC#CCO[SiH2]c1ccc(Cl)cc1	C1–H14	1.089	1.307	-3.957	0.530
N#CC[C@@H]1C[C@H]1/C=C\F	C8–H17	1.078	0.948	6.800	0.387
C=C[C@@H](COC(F)(F)F)OC(C)=O	C12–H22	1.088	1.414	-4.594	1.011

## CC(C)[C@@H](Br)CC#N

atom x y z Fx Fy Fz
C1 -0.547 1.287 0.845 0.012 0.053 -0.023
C2 0.375 0.528 -0.099 -0.090 0.029 0.074
C3 1.825 0.952 0.086 0.002 -0.003 -0.001
C4 0.226 -0.988 -0.013 -4.069 2.744 3.821
Br5 0.720 -1.676 1.753 0.008 -0.006 0.008
C6 -1.181 -1.511 -0.301 -0.084 0.064 0.063
C7 -1.641 -1.084 -1.624 0.004 -0.015 0.019
N8 -1.979 -0.731 -2.672 -0.002 0.008 -0.020
H9 -0.318 1.051 1.884 0.005 -0.009 0.002
H10 -0.411 2.359 0.705 -0.007 -0.014 0.007
H11 -1.598 1.067 0.665 -0.004 -0.003 -0.004
H12 0.083 0.767 -1.128 0.001 0.005 -0.007
H13 1.932 2.017 -0.118 -0.002 -0.013 -0.002
H14 2.487 0.411 -0.591 0.012 -0.003 -0.002
H15 2.157 0.766 1.107 -0.002 0.002 -0.001
H16 0.852 -1.405 -0.605 4.215 -2.814 -3.908
H17 -1.882 -1.150 0.450 0.000 -0.018 -0.021
H18 -1.188 -2.599 -0.261 0.001 -0.009 -0.005

## CC#CCO[SiH2]c1ccc(Cl)cc1

atom x y z Fx Fy Fz
C1 -0.122 -1.580 -2.232 2.148 0.255 -2.561
C2 -0.771 -0.291 -2.027 0.190 -0.166 -0.153
C3 -1.293 0.774 -1.811 -0.039 0.085 0.014
C4 -1.871 2.063 -1.428 -0.003 -0.031 0.021
O5 -1.752 2.319 -0.035 -0.010 0.000 -0.002
Si6 -0.323 2.297 0.773 0.010 0.020 0.015
C7 0.326 0.583 1.093 -0.012 -0.008 0.005
C8 1.652 0.256 0.799 0.034 0.013 -0.007
C9 2.159 -1.018 1.038 0.011 -0.009 0.001
C10 1.318 -1.983 1.574 0.008 -0.012 0.001
Cl11 1.930 -3.576 1.871 -0.006 0.010 -0.009
C12 -0.010 -1.697 1.871 -0.014 -0.002 0.011
C13 -0.493 -0.417 1.633 0.018 0.002 -0.015
H14 0.726 -1.524 -3.225 -2.563 -0.186 3.009
H15 0.423 -1.863 -1.332 0.143 0.019 -0.143
H16 -0.854 -2.355 -2.448 0.122 0.017 -0.167
H17 -1.388 2.866 -1.990 0.013 0.004 -0.015
H18 -2.933 2.085 -1.662 -0.009 -0.002 -0.004
H19 0.718 3.022 0.010 0.000 0.000 -0.003
H20 -0.619 2.983 2.041 0.001 -0.008 -0.010
H21 2.308 1.002 0.368 -0.011 -0.010 0.006
H22 3.186 -1.265 0.811 -0.020 0.008 0.002
H23 -0.646 -2.467 2.284 0.005 0.003 -0.002
H24 -1.529 -0.202 1.859 -0.012 -0.001 0.008

## N#CC[C@@H]1C[C@H]1/C=C\F

atom x y z Fx Fy Fz
N1 0.879 -1.340 3.232 0.005 -0.017 0.007
C2 0.393 -0.452 2.674 -0.017 0.021 -0.015
C3 -0.198 0.677 1.950 0.013 -0.008 0.008
C4 0.318 0.772 0.536 0.007 0.014 0.013
C5 -0.524 1.454 -0.495 0.004 0.004 0.013
C6 -0.343 -0.047 -0.540 0.000 -0.014 -0.008
C7 0.481 -0.638 -1.603 -0.065 0.002 0.054
C8 0.229 -1.795 -2.201 -3.565 2.866 4.781
F9 -0.842 -2.538 -1.870 -0.124 -0.038 0.072
H10 -1.282 0.552 1.945 -0.003 -0.005 0.000
H11 0.020 1.589 2.505 0.001 0.006 0.002
H12 1.390 0.890 0.451 -0.002 0.002 -0.007
H13 -0.026 2.037 -1.253 0.007 0.008 -0.009
H14 -1.490 1.829 -0.190 -0.011 0.002 -0.001
H15 -1.192 -0.640 -0.230 0.007 0.000 -0.002
H16 1.363 -0.105 -1.935 0.000 0.003 0.003
H17 0.751 -2.192 -2.886 3.743 -2.849 -4.911

## C=C[C@@H](COC(F)(F)F)OC(C)=O

atom x y z Fx Fy Fz
C1 2.255 -1.270 1.658 -0.003 0.001 0.020
C2 1.041 -0.735 1.560 0.017 -0.006 -0.017
C3 0.370 -0.477 0.247 0.014 0.007 0.039
C4 -1.009 -1.082 0.216 -0.006 -0.018 0.003
O5 -1.519 -0.911 -1.112 -0.016 -0.001 -0.010
C6 -2.802 -1.252 -1.273 0.007 0.016 -0.007
F7 -3.037 -2.530 -0.952 0.005 -0.007 -0.004
F8 -3.126 -1.074 -2.540 0.006 -0.008 0.019
F9 -3.628 -0.515 -0.520 -0.004 0.006 -0.001
O10 0.188 0.937 0.062 0.036 0.009 0.012
C11 1.218 1.590 -0.522 -0.370 -0.040 -0.146
C12 0.918 3.053 -0.632 -3.224 0.455 -1.828
O13 2.226 1.048 -0.892 0.026 0.089 0.010
H14 2.820 -1.534 0.775 -0.003 -0.003 -0.006
H15 2.716 -1.440 2.620 0.001 0.000 -0.012
H16 0.492 -0.442 2.447 -0.010 -0.001 0.011
H17 0.973 -0.866 -0.571 0.011 -0.008 -0.016
H18 -0.952 -2.144 0.452 0.003 0.015 0.001
H19 -1.659 -0.577 0.930 -0.001 -0.002 -0.007
H20 1.728 3.548 -1.154 -0.180 0.060 -0.185
H21 0.803 3.474 0.364 -0.271 0.054 -0.112
H22 -0.302 3.241 -1.321 3.965 -0.616 2.237